Bond strengths, computed (isolated molecules, 298.15 K, ±2 kJ/mol):

NC(=O)C=CCCO:

bond,radicals formed,bond dissociation enthalpy (kJ/mol)
C-C,[CH2]C=CC(N)=O + [CH2]O,301
C-H,NC(=O)C=C[CH]CO + [H] (hydrogen atom),362
C-H,NC(=O)C=CC[CH]O + [H] (hydrogen atom),386
C-O,[CH2]CC=CC(N)=O + [OH] (hydroxyl radical),402
C-N,[NH2] (amino radical) + O=[C]C=CCCO,414
C-C,N[C]=O + [CH]=CCCO,421
C-C,[CH]=CC(N)=O + [CH2]CO,432
C-H,NC(=O)C=[C]CCO + [H] (hydrogen atom),448
O-H,NC(=O)C=CCC[O] + [H] (hydrogen atom),448
C-H,NC(=O)[C]=CCCO + [H] (hydrogen atom),457
N-H,[NH]C(=O)C=CCCO + [H] (hydrogen atom),472

CC(=O)C1COC(Cc2ccccc2)C1:

bond,radicals formed,bond dissociation enthalpy (kJ/mol)
C-C,CC(=O)C1C[CH]OC1 + [CH2]c1ccccc1 (benzyl radical),316
C-C,C[C]=O (acetyl radical) + [CH]1COC(Cc2ccccc2)C1,342
C-C,[CH3] (methyl radical) + O=[C]C1COC(Cc2ccccc2)C1,356
C-H,CC(=O)[C]1COC(Cc2ccccc2)C1 + [H] (hydrogen atom),372
C-H,CC(=O)C1COC([CH]c2ccccc2)C1 + [H] (hydrogen atom),387
C-H,CC(=O)C1CO[C](Cc2ccccc2)C1 + [H] (hydrogen atom),389
C-H,CC(=O)C1[CH]OC(Cc2ccccc2)C1 + [H] (hydrogen atom),391
C-H,[CH2]C(=O)C1COC(Cc2ccccc2)C1 + [H] (hydrogen atom),401
C-H,CC(=O)C1[CH]C(Cc2ccccc2)OC1 + [H] (hydrogen atom),410
C-C,[CH2]C1CC(C(C)=O)CO1 + [c]1ccccc1 (phenyl radical),439
C-H,CC(=O)C1COC(Cc2[c]cccc2)C1 + [H] (hydrogen atom),470
C-H,CC(=O)C1COC(Cc2c[c]ccc2)C1 + [H] (hydrogen atom),471
C-H,CC(=O)C1COC(Cc2cc[c]cc2)C1 + [H] (hydrogen atom),472

BrCCCc1ccncc1:

bond,radicals formed,bond dissociation enthalpy (kJ/mol)
C-Br,[Br] (bromine atom) + [CH2]CCc1ccncc1,302
C-C,[CH2]CBr + [CH2]c1ccncc1,323
C-H,BrCC[CH]c1ccncc1 + [H] (hydrogen atom),375
C-C,[CH2]Br + [CH2]Cc1ccncc1,382
C-H,BrC[CH]Cc1ccncc1 + [H] (hydrogen atom),405
C-H,Br[CH]CCc1ccncc1 + [H] (hydrogen atom),415
C-C,[CH2]CCBr + [c]1ccncc1,434
C-H,BrCCCc1c[c]ncc1 + [H] (hydrogen atom),449
C-H,BrCCCc1[c]cncc1 + [H] (hydrogen atom),472

C=CCC(CO)Cc1ccc(C)cc1:

bond,radicals formed,bond dissociation enthalpy (kJ/mol)
C-C,[CH2]C=C (allyl radical) + Cc1ccc(C[CH]CO)cc1,313
C-C,C=CC[CH]CO + [CH2]c1ccc(C)cc1,324
C-H,C=C[CH]C(CO)Cc1ccc(C)cc1 + [H] (hydrogen atom),361
C-C,C=CC[CH]Cc1ccc(C)cc1 + [CH2]O,362
C-H,C=CCC([CH]c1ccc(C)cc1)CO + [H] (hydrogen atom),371
C-H,[CH2]c1ccc(CC(CO)CC=C)cc1 + [H] (hydrogen atom),376
C-O,[CH2]C(CC=C)Cc1ccc(C)cc1 + [OH] (hydroxyl radical),397
C-H,C=CCC([CH]O)Cc1ccc(C)cc1 + [H] (hydrogen atom),403
C-H,C=CC[C](CO)Cc1ccc(C)cc1 + [H] (hydrogen atom),407
C-C,[CH]=C (vinyl radical) + [CH2]C(CO)Cc1ccc(C)cc1,420
C-C,C=CCC(CO)Cc1cc[c]cc1 + [CH3] (methyl radical),432
C-C,[CH2]C(CO)CC=C + Cc1cc[c]cc1,434
O-H,C=CCC(C[O])Cc1ccc(C)cc1 + [H] (hydrogen atom),439
C-H,C=[C]CC(CO)Cc1ccc(C)cc1 + [H] (hydrogen atom),451
C-H,[CH]=CCC(CO)Cc1ccc(C)cc1 + [H] (hydrogen atom),467
C-H,C=CCC(CO)Cc1c[c]c(C)cc1 + [H] (hydrogen atom),470
C-H,C=CCC(CO)Cc1[c]cc(C)cc1 + [H] (hydrogen atom),472

CCCNC(=O)OCC#N:

bond,radicals formed,bond dissociation enthalpy (kJ/mol)
C-O,CCCNC([O])=O + [CH2]C#N,322
C-C,[CH2]C (ethyl radical) + [CH2]NC(=O)OCC#N,352
C-H,CCCNC(=O)O[CH]C#N + [H] (hydrogen atom),375
C-C,[CH3] (methyl radical) + [CH2]CNC(=O)OCC#N,379
C-H,CC[CH]NC(=O)OCC#N + [H] (hydrogen atom),395
C-N,[CH2]CC + N#CCOC([NH])=O,412
C-H,C[CH]CNC(=O)OCC#N + [H] (hydrogen atom),417
C-O,CCCN[C]=O + N#CC[O],419
C-H,[CH2]CCNC(=O)OCC#N + [H] (hydrogen atom),425
C-N,CCC[NH] + N#CCO[C]=O,438
N-H,CCC[N]C(=O)OCC#N + [H] (hydrogen atom),455
C-C,[CH2]OC(=O)NCCC + [C]#N,480

CCCNS(=O)(=O)c1cccc(OC(C)=O)c1:

bond,radicals formed,bond dissociation enthalpy (kJ/mol)
N-S,CCC[NH] + CC(=O)Oc1cccc([S](=O)=O)c1,317
C-O,CCCNS(=O)(=O)c1cccc([O])c1 + C[C]=O (acetyl radical),330
C-C,[CH2]C (ethyl radical) + [CH2]NS(=O)(=O)c1cccc(OC(C)=O)c1,358
C-S,CCCN[S](=O)=O + CC(=O)Oc1c[c]ccc1,360
C-C,[CH3] (methyl radical) + [CH2]CNS(=O)(=O)c1cccc(OC(C)=O)c1,378
C-N,[CH2]CC + CC(=O)Oc1cccc(S([NH])(=O)=O)c1,382
C-H,CC[CH]NS(=O)(=O)c1cccc(OC(C)=O)c1 + [H] (hydrogen atom),396
C-C,CCCNS(=O)(=O)c1cccc(O[C]=O)c1 + [CH3] (methyl radical),402
C-H,[CH2]C(=O)Oc1cccc(S(=O)(=O)NCCC)c1 + [H] (hydrogen atom),412
C-H,C[CH]CNS(=O)(=O)c1cccc(OC(C)=O)c1 + [H] (hydrogen atom),415
C-O,CCCNS(=O)(=O)c1c[c]ccc1 + CC([O])=O,423
C-H,[CH2]CCNS(=O)(=O)c1cccc(OC(C)=O)c1 + [H] (hydrogen atom),425
N-H,CCC[N]S(=O)(=O)c1cccc(OC(C)=O)c1 + [H] (hydrogen atom),426
C-H,CCCNS(=O)(=O)c1c[c]cc(OC(C)=O)c1 + [H] (hydrogen atom),474
C-H,CCCNS(=O)(=O)c1[c]c(OC(C)=O)ccc1 + [H] (hydrogen atom),481
C-H,CCCNS(=O)(=O)c1cc[c]c(OC(C)=O)c1 + [H] (hydrogen atom),482
C-H,CCCNS(=O)(=O)c1[c]ccc(OC(C)=O)c1 + [H] (hydrogen atom),483